Bond strengths of COC(=N)Cc1ccc(F)cc1, computed (gas phase, 298.15 K, from a machine-learned potential, ±0.02 eV)

bond: radicals formed; bond dissociation enthalpy (eV)
C-O: methyl radical ([CH3]) + N=C([O])Cc1ccc(F)cc1; 3.461
C-O: methoxy radical (C[O]) + N=[C]Cc1ccc(F)cc1; 4.327
C-C: CO[C]=N + [CH2]c1ccc(F)cc1; 3.600
C-C: [CH2]C(=N)OC + Fc1cc[c]cc1; 4.255
C-F: COC(=N)Cc1cc[c]cc1 + fluorine atom ([F]); 5.486
C-H: [CH2]OC(=N)Cc1ccc(F)cc1 + hydrogen atom ([H]); 4.302
N-H: COC(=[N])Cc1ccc(F)cc1 + hydrogen atom ([H]); 4.307
C-H: COC(=N)[CH]c1ccc(F)cc1 + hydrogen atom ([H]); 3.792
C-H: COC(=N)Cc1[c]cc(F)cc1 + hydrogen atom ([H]); 4.909
C-H: COC(=N)Cc1c[c]c(F)cc1 + hydrogen atom ([H]); 4.999